Calculated positions (Å), molecules relaxed and distorted. Atoms in the order of the SMILES, hydrogens last

## NC[C@](N)(O)CC1CC1

7087 meV higher:
atom x y z
N1 2.837 -0.195 0.793
C2 1.771 0.774 1.184
C3 0.435 -0.020 0.863
N4 -0.717 0.847 1.489
O5 0.324 -1.172 1.504
C6 0.158 0.076 -0.554
C7 -1.278 -0.787 -1.044
C8 -1.432 -0.444 -2.364
C9 -2.288 0.381 -1.333
H10 3.553 0.012 1.450
H11 3.082 -0.179 -0.013
H12 1.880 1.697 0.713
H13 1.677 0.994 2.278
H14 -0.734 0.848 2.468
H15 -1.580 0.636 1.152
H16 1.142 -1.485 1.502
H17 1.061 -0.697 -0.958
H18 0.321 0.976 -0.991
H19 -1.322 -1.714 -0.432
H20 -2.375 -1.380 -2.860
H21 -1.138 0.147 -3.006
H22 -2.203 1.337 -1.120
H23 -3.362 -0.076 -1.016

Relaxed:
atom x y z
N1 2.798 -0.254 0.930
C2 1.735 0.706 1.228
C3 0.371 0.091 0.917
N4 -0.642 0.953 1.461
O5 0.314 -1.194 1.535
C6 0.165 -0.055 -0.592
C7 -1.153 -0.679 -0.961
C8 -1.666 -0.519 -2.362
C9 -2.348 0.197 -1.227
H10 3.630 -0.048 1.463
H11 3.057 -0.219 -0.046
H12 1.826 1.656 0.694
H13 1.762 0.918 2.298
H14 -0.600 0.911 2.471
H15 -1.556 0.620 1.185
H16 1.211 -1.547 1.458
H17 0.976 -0.676 -0.982
H18 0.247 0.931 -1.057
H19 -1.350 -1.628 -0.483
H20 -2.179 -1.351 -2.816
H21 -1.074 0.077 -3.041
H22 -2.205 1.265 -1.153
H23 -3.322 -0.155 -0.922

## CSC/N=C/S

792 meV higher:
atom x y z
C1 -0.056 -2.223 0.593
S2 0.262 -0.989 1.534
C3 -0.621 0.447 0.777
N4 -0.067 0.701 -0.540
C5 0.441 1.846 -0.723
S6 1.180 2.345 -2.226
H7 -1.120 -2.450 0.606
H8 0.270 -2.015 -0.422
H9 0.495 -3.073 0.987
H10 -1.650 0.108 0.659
H11 -0.608 1.330 1.424
H12 0.467 2.629 0.042
H13 0.961 1.177 -2.841

Relaxed:
atom x y z
C1 -0.056 -2.223 0.593
S2 0.306 -0.821 1.662
C3 -0.621 0.447 0.777
N4 -0.067 0.701 -0.540
C5 0.441 1.846 -0.723
S6 1.180 2.345 -2.226
H7 -1.120 -2.450 0.606
H8 0.270 -2.015 -0.422
H9 0.495 -3.073 0.987
H10 -1.650 0.108 0.659
H11 -0.608 1.330 1.424
H12 0.467 2.629 0.042
H13 0.961 1.177 -2.841

## Nc1cc(CO)[nH]n1

Relaxed:
atom x y z
N1 1.528 1.570 -1.999
C2 0.953 0.896 -0.924
C3 0.042 -0.185 -0.980
C4 -0.284 -0.427 0.337
C5 -1.173 -1.441 0.974
O6 -1.915 -0.899 2.058
N7 0.405 0.469 1.072
N8 1.170 1.297 0.320
H9 1.862 0.949 -2.718
H10 2.270 2.181 -1.691
H11 -0.331 -0.697 -1.848
H12 -0.586 -2.249 1.407
H13 -1.826 -1.873 0.213
H14 -2.466 -0.194 1.713
H15 0.350 0.603 2.064

1211 meV higher:
atom x y z
N1 1.502 1.537 -2.083
C2 0.912 0.865 -1.001
C3 0.040 -0.167 -0.993
C4 -0.297 -0.442 0.255
C5 -1.198 -1.449 0.953
O6 -1.882 -0.887 1.987
N7 0.405 0.467 1.012
N8 1.174 1.245 0.336
H9 1.827 1.001 -2.702
H10 2.168 2.232 -1.624
H11 -0.416 -0.655 -1.817
H12 -0.641 -2.234 1.410
H13 -1.817 -1.893 0.140
H14 -2.483 -0.169 1.667
H15 0.274 0.600 2.031

## CO[C@H]1C(=O)N[C@H]1C(=O)O

5109 meV higher:
atom x y z
C1 -2.374 0.198 -0.314
O2 -0.970 0.230 -0.454
C3 -0.352 0.166 0.915
C4 -0.132 -1.262 1.064
O5 -0.572 -2.347 1.221
N6 1.464 -1.044 1.129
C7 1.102 0.391 0.598
C8 1.673 0.532 -0.885
O9 1.861 -0.436 -1.698
O10 1.615 1.858 -1.397
H11 -2.790 -1.040 0.024
H12 -2.903 0.721 0.384
H13 -2.918 0.255 -1.389
H14 -0.734 0.810 1.400
H15 2.024 -1.708 0.733
H16 1.908 1.048 1.251
H17 1.748 1.755 -2.389

Relaxed:
atom x y z
C1 -2.413 0.057 -0.309
O2 -1.036 0.356 -0.493
C3 -0.310 0.179 0.678
C4 0.019 -1.288 1.061
O5 -0.616 -2.278 1.293
N6 1.366 -1.025 1.002
C7 1.225 0.321 0.471
C8 1.622 0.458 -0.978
O9 1.983 -0.446 -1.680
O10 1.545 1.738 -1.373
H11 -2.549 -0.979 0.001
H12 -2.849 0.721 0.442
H13 -2.896 0.226 -1.266
H14 -0.705 0.776 1.506
H15 2.135 -1.667 0.894
H16 1.703 1.101 1.061
H17 1.776 1.753 -2.310